# Bond strengths, calculated (gas phase, 298.15 K, ±0.5 kcal/mol)

## C#CCC(=C=O)C#N

bond: radicals formed | bond dissociation enthalpy (kcal/mol)
C-H: [C]#CCC(=C=O)C#N + hydrogen atom ([H]) | 133.8
C-C: C#CC[C]=C=O + [C]#N | 120.1
C-C: [C]#C + [CH2]C(=C=O)C#N | 113.9
C-H: C#C[CH]C(=C=O)C#N + hydrogen atom ([H]) | 81.4
C-C: C#C[CH2] + N#C[C]=C=O | 75.1

## C#CCC(=C=O)C=O

C-H: [C]#CCC(=C=O)C=O + hydrogen atom ([H]) | 133.5
C-C: [C]#C + [CH2]C(=C=O)C=O | 114.5
C-C: C#CC[C]=C=O + formyl radical ([CH]=O) | 91.6
C-H: C#CCC([C]=O)=C=O + hydrogen atom ([H]) | 89.2
C-C: C#C[CH2] + O=C=[C]C=O | 84.4
C-H: C#C[CH]C(=C=O)C=O + hydrogen atom ([H]) | 83.1

## C#CCC(=C=O)CN

C-H: [C]#CCC(=C=O)CN + hydrogen atom ([H]) | 133.1
C-C: [C]#C + [CH2]C(=C=O)CN | 112.7
N-H: C#CCC(=C=O)C[NH] + hydrogen atom ([H]) | 100.6
C-C: C#CC[C]=C=O + [CH2]N | 85.1
C-H: C#C[CH]C(=C=O)CN + hydrogen atom ([H]) | 78.7
C-C: C#C[CH2] + NC[C]=C=O | 77.9
C-H: C#CCC(=C=O)[CH]N + hydrogen atom ([H]) | 76.3
C-N: C#CCC([CH2])=C=O + amino radical ([NH2]) | 75.8

## C#CCC(C)=C=O

C-H: [C]#CCC(C)=C=O + hydrogen atom ([H]) | 133.2
C-C: [C]#C + [CH2]C(C)=C=O | 112.2
C-C: C#CC[C]=C=O + methyl radical ([CH3]) | 91.8
C-H: C#CCC([CH2])=C=O + hydrogen atom ([H]) | 90.9
C-H: C#C[CH]C(C)=C=O + hydrogen atom ([H]) | 79.5
C-C: C#C[CH2] + C[C]=C=O | 76.9

## C#CCCC=C=O

C-H: [C]#CCCC=C=O + hydrogen atom ([H]) | 133.3
C-C: [C]#C + [CH2]CC=C=O | 125.6
C-H: C#CCC[C]=C=O + hydrogen atom ([H]) | 101.4
C-C: C#CC[CH2] + [CH]=C=O | 93.0
C-H: C#C[CH]CC=C=O + hydrogen atom ([H]) | 89.8
C-H: C#CC[CH]C=C=O + hydrogen atom ([H]) | 89.7
C-C: C#C[CH2] + [CH2]C=C=O | 67.4

## C=CCC(=C=O)COC

C-H: [CH]=CCC(=C=O)COC + hydrogen atom ([H]) | 111.5
C-H: C=[C]CC(=C=O)COC + hydrogen atom ([H]) | 108.7
C-H: [CH2]OCC(=C=O)CC=C + hydrogen atom ([H]) | 96.4
C-C: vinyl radical ([CH]=C) + [CH2]C(=C=O)COC | 90.2
C-H: C=CCC(=C=O)[CH]OC + hydrogen atom ([H]) | 89.0
C-C: C=CC[C]=C=O + [CH2]OC | 88.1
C-O: C=CCC(=C=O)C[O] + methyl radical ([CH3]) | 84.7
C-H: C=C[CH]C(=C=O)COC + hydrogen atom ([H]) | 79.4
C-C: allyl radical ([CH2]C=C) + COC[C]=C=O | 76.6
C-O: [CH2]C(=C=O)CC=C + methoxy radical (C[O]) | 75.5

## C=CCCC=C=O

C-H: [CH]=CCCC=C=O + hydrogen atom ([H]) | 111.3
C-H: C=[C]CCC=C=O + hydrogen atom ([H]) | 107.8
C-H: C=CCC[C]=C=O + hydrogen atom ([H]) | 100.9
C-C: vinyl radical ([CH]=C) + [CH2]CC=C=O | 100.9
C-C: [CH2]CC=C + [CH]=C=O | 92.4
C-H: C=CC[CH]C=C=O + hydrogen atom ([H]) | 89.2
C-H: C=C[CH]CC=C=O + hydrogen atom ([H]) | 86.2
C-C: allyl radical ([CH2]C=C) + [CH2]C=C=O | 63.7

## CC#CC(=C=O)CCN

C-C: [C]#CC + NCC[C]=C=O | 126.2
C-C: methyl radical ([CH3]) + [C]#CC(=C=O)CCN | 111.0
N-H: CC#CC(=C=O)CC[NH] + hydrogen atom ([H]) | 100.4
C-H: CC#CC(=C=O)C[CH]N + hydrogen atom ([H]) | 92.4
C-H: CC#CC(=C=O)[CH]CN + hydrogen atom ([H]) | 91.2
C-H: [CH2]C#CC(=C=O)CCN + hydrogen atom ([H]) | 88.2
C-N: [CH2]CC(=C=O)C#CC + amino radical ([NH2]) | 87.3
C-C: CC#C[C]=C=O + [CH2]CN | 81.9
C-C: [CH2]C(=C=O)C#CC + [CH2]N | 74.0